# Computed isomers of C8H14O2 (isolated molecules, 298.15 K, ±0.2 kcal/mol)

| isomer | enthalpy above the lowest of these (kcal/mol) |
| --- | --- |
| OC/C=C\[C@H]1C[C@H]1CCO | 2.2 |
| OC/C=C/[C@H]1C[C@@H]1CCO | 1.8 |
| OC/C=C\[C@H]1C[C@@H]1CCO | 1.7 |
| OC/C=C/[C@H]1C[C@H]1CCO | 0.0 |